Calculated positions (Å), relaxed positions (Å), forces (kJ/mol/Å, ±0.9) and work on the way back, half of force times distance (kJ/mol), a distorted molecule. Atoms in the order of the SMILES, hydrogens last

CS(=O)(=O)CC(=N)C(F)F:

atom x y z x0 y0 z0 Fx Fy Fz work
C1 -1.188 1.760 0.906 -1.228 1.729 0.893 -166.6 -187.6 24.0 6.1
S2 0.287 0.905 1.221 0.313 0.942 1.229 325.4 343.1 105.8 11.0
O3 1.254 1.899 1.762 1.221 1.914 1.753 -179.5 -183.8 -102.1 2.0
O4 0.051 -0.277 1.970 0.052 -0.270 1.954 -49.2 -97.6 21.3 -0.5
C5 0.909 0.465 -0.393 0.905 0.463 -0.388 -61.1 -61.0 55.1 0.3
C6 0.096 -0.672 -0.919 0.098 -0.673 -0.943 3.3 -9.5 -60.2 0.7
N7 -0.909 -0.450 -1.651 -0.911 -0.436 -1.674 -68.9 -35.3 -49.5 0.4
C8 0.549 -2.045 -0.534 0.551 -2.065 -0.546 57.2 -82.2 -256.2 2.4
F9 1.863 -2.202 -0.991 1.830 -2.243 -0.970 -124.6 2.0 57.1 2.6
F10 -0.223 -3.010 -1.166 -0.218 -2.992 -1.160 75.3 92.0 56.1 1.2
H11 -1.031 2.669 0.402 -1.042 2.648 0.345 39.9 94.3 -71.1 0.8
H12 -1.647 1.953 1.878 -1.663 1.943 1.866 14.2 -8.6 -5.3 0.0
H13 -1.843 1.055 0.331 -1.860 1.053 0.325 42.8 78.6 36.9 -0.6
H14 1.936 0.205 -0.229 1.946 0.191 -0.219 50.4 -18.4 16.9 0.5
H15 0.856 1.316 -1.028 0.850 1.332 -1.038 -15.9 63.5 -43.7 0.8
H16 -1.362 -1.336 -1.954 -1.356 -1.310 -1.955 39.0 61.8 35.0 0.9
H17 0.494 -2.191 0.492 0.512 -2.225 0.530 18.3 -51.1 179.9 4.5

Sum of the work: 33.1 kJ/mol. Energy above the relaxed shape: 33.5 kJ/mol